# Electron affinities of radicals (computed, isolated molecules, 298.15 K, machine-learned potential, ±0.5 kcal/mol)

radical: anion | electron affinity (kcal/mol)
- CC(C)CC=CC(=O)[CH]F: CC(C)CC=CC(=O)[CH-]F | 44.2